# Isomers (calculated, gas phase, 298.15 K, ±1 kJ/mol)

## C12H11F3

isomer: enthalpy above the lowest of these (kJ/mol)
C=C(C)c1cccc(/C=C\C(F)(F)F)c1: 16
C=C(C)c1cccc(/C=C/C(F)(F)F)c1: 0

## C8H10O3S2

C[S@](=O)[C@@H](O)C(=O)Cc1cccs1: 4
C[S@](=O)[C@H](O)C(=O)Cc1cccs1: 0